## Enthalpies of homolysis, calculated (isolated molecules, 298.15 K, some bonds left out, machine-learned potential, ±2 kJ/mol)

### C=C(C)CBP(C)C

bond,radicals formed,enthalpy of homolysis (kJ/mol)
C-P,C=C(C)CB[P]C + methyl radical ([CH3]),311
C-H,C=C(C)[CH]BP(C)C + hydrogen atom ([H]),332
C-B,[CH2]C(=C)C + [BH]P(C)C,356
C-C,C=[C]C + [CH2]BP(C)C,368
C-H,[CH2]C(=C)CBP(C)C + hydrogen atom ([H]),371
C-H,[CH2]P(C)BCC(=C)C + hydrogen atom ([H]),380
C-C,C=[C]CBP(C)C + methyl radical ([CH3]),416
B-H,C=C(C)C[B]P(C)C + hydrogen atom ([H]),426
C-H,[CH]=C(C)CBP(C)C + hydrogen atom ([H]),469

### O=C(CCc1ccccc1)c1ccccc1

bond,radicals formed,enthalpy of homolysis (kJ/mol)
C-C,[CH2]C(=O)c1ccccc1 + benzyl radical ([CH2]c1ccccc1),304
C-C,O=[C]c1ccccc1 + [CH2]Cc1ccccc1,356
C-H,O=C(C[CH]c1ccccc1)c1ccccc1 + hydrogen atom ([H]),369
C-H,O=C([CH]Cc1ccccc1)c1ccccc1 + hydrogen atom ([H]),384
C-C,O=[C]CCc1ccccc1 + phenyl radical ([c]1ccccc1),410
C-C,[CH2]CC(=O)c1ccccc1 + phenyl radical ([c]1ccccc1),431
C-H,O=C(CCc1ccccc1)c1[c]cccc1 + hydrogen atom ([H]),468
C-H,O=C(CCc1c[c]ccc1)c1ccccc1 + hydrogen atom ([H]),471
C-H,O=C(CCc1[c]cccc1)c1ccccc1 + hydrogen atom ([H]),471
C-H,O=C(CCc1ccccc1)c1c[c]ccc1 + hydrogen atom ([H]),471
C-H,O=C(CCc1ccccc1)c1cc[c]cc1 + hydrogen atom ([H]),472
C-H,O=C(CCc1cc[c]cc1)c1ccccc1 + hydrogen atom ([H]),472

### CC(=O)NC(CO)CO

bond,radicals formed,enthalpy of homolysis (kJ/mol)
C-C,CC(=O)N[CH]CO + [CH2]O,346
C-C,methyl radical ([CH3]) + O=[C]NC(CO)CO,371
C-H,CC(=O)N[C](CO)CO + hydrogen atom ([H]),391
C-H,CC(=O)NC([CH]O)CO + hydrogen atom ([H]),403
C-O,[CH2]C(CO)NC(C)=O + hydroxyl radical ([OH]),404
C-N,acetyl radical (C[C]=O) + [NH]C(CO)CO,411
C-H,[CH2]C(=O)NC(CO)CO + hydrogen atom ([H]),411
C-N,CC([NH])=O + OC[CH]CO,417

### COC(=O)CNC[N+](=O)[O-]

bond,radicals formed,enthalpy of homolysis (kJ/mol)
C-N,[CH2]NCC(=O)OC + O=[N+][O-],241
C-N,[CH2]C(=O)OC + [NH]C[N+](=O)[O-],341
C-H,COC(=O)[CH]NC[N+](=O)[O-] + hydrogen atom ([H]),351
C-H,COC(=O)CN[CH][N+](=O)[O-] + hydrogen atom ([H]),360
C-N,COC(=O)C[NH] + [CH2][N+](=O)[O-],364
C-C,CO[C]=O + [CH2]NC[N+](=O)[O-],366
C-H,[CH2]OC(=O)CNC[N+](=O)[O-] + hydrogen atom ([H]),418
C-O,methoxy radical (C[O]) + O=[C]CNC[N+](=O)[O-],426
N-H,COC(=O)C[N]C[N+](=O)[O-] + hydrogen atom ([H]),432

### CC#CC1OC1C1CCC1

bond,radicals formed,enthalpy of homolysis (kJ/mol)
C-H,[CH2]C#CC1OC1C1CCC1 + hydrogen atom ([H]),379
C-H,CC#C[C]1OC1C1CCC1 + hydrogen atom ([H]),405
C-H,CC#CC1OC1[C]1CCC1 + hydrogen atom ([H]),407
C-C,CC#CC1[CH]O1 + [CH]1CCC1,409
C-H,CC#CC1OC1C1C[CH]C1 + hydrogen atom ([H]),421
C-H,CC#CC1OC1C1[CH]CC1 + hydrogen atom ([H]),423
C-H,CC#CC1O[C]1C1CCC1 + hydrogen atom ([H]),424
C-C,methyl radical ([CH3]) + [C]#CC1OC1C1CCC1,528
C-C,[C]#CC + [CH]1OC1C1CCC1,538

### C#Cc1cccc(C(=O)CC#N)c1

bond,radicals formed,enthalpy of homolysis (kJ/mol)
C-C,C#Cc1cccc([C]=O)c1 + [CH2]C#N,312
C-H,C#Cc1cccc(C(=O)[CH]C#N)c1 + hydrogen atom ([H]),378
C-C,C#Cc1c[c]ccc1 + N#CC[C]=O,416
C-C,C#Cc1cccc(C([CH2])=O)c1 + [C]#N,467
C-H,C#Cc1cc[c]c(C(=O)CC#N)c1 + hydrogen atom ([H]),470
C-H,C#Cc1[c]c(C(=O)CC#N)ccc1 + hydrogen atom ([H]),473
C-H,C#Cc1c[c]cc(C(=O)CC#N)c1 + hydrogen atom ([H]),474
C-H,C#Cc1[c]ccc(C(=O)CC#N)c1 + hydrogen atom ([H]),478
C-H,[C]#Cc1cccc(C(=O)CC#N)c1 + hydrogen atom ([H]),552
C-C,[C]#C + N#CCC(=O)c1c[c]ccc1,583

### O=C(OC12CCCCC1CCCN2)c1cnc[nH]1

bond,radicals formed,enthalpy of homolysis (kJ/mol)
C-O,[O]C(=O)c1cnc[nH]1 + C1CCC2CCCN[C]2C1,385
C-H,O=C(OC12CCCCC1CC[CH]N2)c1cnc[nH]1 + hydrogen atom ([H]),389
C-H,O=C(OC12CCCC[C]1CCCN2)c1cnc[nH]1 + hydrogen atom ([H]),412
C-H,O=C(OC12CC[CH]CC1CCCN2)c1cnc[nH]1 + hydrogen atom ([H]),414
C-H,O=C(OC12C[CH]CCC1CCCN2)c1cnc[nH]1 + hydrogen atom ([H]),416
C-H,O=C(OC12CCC[CH]C1CCCN2)c1cnc[nH]1 + hydrogen atom ([H]),417
C-H,O=C(OC12[CH]CCCC1CCCN2)c1cnc[nH]1 + hydrogen atom ([H]),418
C-H,O=C(OC12CCCCC1[CH]CCN2)c1cnc[nH]1 + hydrogen atom ([H]),418
C-H,O=C(OC12CCCCC1C[CH]CN2)c1cnc[nH]1 + hydrogen atom ([H]),419
N-H,O=C(OC12CCCCC1CCC[N]2)c1cnc[nH]1 + hydrogen atom ([H]),422
N-H,O=C(OC12CCCCC1CCCN2)C1=CN=C[N]1 + hydrogen atom ([H]),427
C-O,O=[C]c1cnc[nH]1 + [O]C12CCCCC1CCCN2,429
C-C,O=[C]OC12CCCCC1CCCN2 + [c]1cnc[nH]1,481
C-H,O=C(OC12CCCCC1CCCN2)c1cn[c][nH]1 + hydrogen atom ([H]),490
C-H,O=C(OC12CCCCC1CCCN2)c1[c]nc[nH]1 + hydrogen atom ([H]),493

### CN(C)CC(Br)S(C)=O

bond,radicals formed,enthalpy of homolysis (kJ/mol)
C-S,CN(C)C[CH]Br + C[S]=O,212
C-S,CN(C)CC(Br)[S]=O + methyl radical ([CH3]),227
C-Br,CN(C)C[CH]S(C)=O + bromine atom ([Br]),282
C-N,C[N]C + [CH2]C(Br)S(C)=O,323
C-N,methyl radical ([CH3]) + C[N]CC(Br)S(C)=O,324
C-C,[CH2]N(C)C + CS(=O)[CH]Br,334
C-H,[CH2]N(C)CC(Br)S(C)=O + hydrogen atom ([H]),385
C-H,CN(C)C[C](Br)S(C)=O + hydrogen atom ([H]),397
C-H,[CH2]S(=O)C(Br)CN(C)C + hydrogen atom ([H]),424